## Calculated conformers (gas phase, atoms numbered as in the SMILES, hydrogens last, ±0.1 kcal/mol)

### CS[C@@H]1CCC[C@H]([N+](=O)[O-])C1

conformer: shape | energy above the lowest (kcal/mol)
- 1: C1-S2-C3-C4 -169°; C6-C7-N8-O9 125°; S2 on C3 equatorial; N8 on C7 equatorial | 0.00
- 2: C1-S2-C3-C4 -70°; C6-C7-N8-O9 119°; S2 on C3 equatorial; N8 on C7 equatorial | 0.21
- 3: C1-S2-C3-C4 63°; C6-C7-N8-O9 -62°; S2 on C3 equatorial; N8 on C7 equatorial | 0.36
- 4: C1-S2-C3-C4 -166°; C6-C7-N8-O9 -32° | 5.34
- 5: C1-S2-C3-C4 -72°; C6-C7-N8-O9 117° | 5.66

### O=C(Cc1c[nH]c2nncnc12)[C@@]12CCC[C@@H]1[C@@H]1CCCC[C@H]1N2

- 1: O1-C2-C3-C4 -40°; C2-C3-C4-C5 86°; O1-C2-C13-C14 -9°; C17 on C18 equatorial; N24 on C23 equatorial | 0.00
- 2: O1-C2-C3-C4 -30°; C2-C3-C4-C5 44°; O1-C2-C13-C14 -10°; C17 on C18 equatorial; N24 on C23 equatorial | 0.03
- 3: O1-C2-C3-C4 -28°; C2-C3-C4-C5 109°; O1-C2-C13-C14 -12°; C17 on C18 equatorial; N24 on C23 equatorial | 0.07
- 4: O1-C2-C3-C4 -47°; C2-C3-C4-C5 55°; O1-C2-C13-C14 111°; C17 on C18 equatorial; N24 on C23 equatorial | 4.56
- 5: O1-C2-C3-C4 -76°; C2-C3-C4-C5 49°; O1-C2-C13-C14 135°; hydrogen bond N24-H···O1 2.10 Å | 5.97

### O=C(Cc1c[nH]c2nncnc12)[C@@]12CCC[C@@H]1[C@H]1CCCC[C@@H]1N2

- 1: O1-C2-C3-C4 -65°; C2-C3-C4-C5 60°; O1-C2-C13-C14 117°; C17 on C18 equatorial; N24 on C23 equatorial | 0.00
- 2: O1-C2-C3-C4 45°; C2-C3-C4-C5 -93°; O1-C2-C13-C14 118°; C17 on C18 equatorial; N24 on C23 equatorial | 0.15
- 3: O1-C2-C3-C4 43°; C2-C3-C4-C5 -94°; O1-C2-C13-C14 119°; C17 on C18 equatorial; N24 on C23 equatorial | 0.17
- 4: O1-C2-C3-C4 81°; C2-C3-C4-C5 -47°; O1-C2-C13-C14 6°; C17 on C18 equatorial; N24 on C23 equatorial | 3.28

### O=C(Cc1c[nH]c2nncnc12)[C@@]12CCC[C@@H]1[C@H]1CCCC[C@H]1N2

- 1: O1-C2-C3-C4 -55°; C2-C3-C4-C5 63°; O1-C2-C13-C14 110°; C17 on C18 axial; N24 on C23 equatorial | 0.00
- 2: O1-C2-C3-C4 -39°; C2-C3-C4-C5 49°; O1-C2-C13-C14 -33°; C17 on C18 equatorial; N24 on C23 axial | 1.19
- 3: O1-C2-C3-C4 24°; C2-C3-C4-C5 -106°; O1-C2-C13-C14 -83°; C17 on C18 equatorial; N24 on C23 axial | 1.30
- 4: O1-C2-C3-C4 49°; C2-C3-C4-C5 -65°; O1-C2-C13-C14 -96°; C17 on C18 equatorial; N24 on C23 axial | 1.59
- 5: O1-C2-C3-C4 50°; C2-C3-C4-C5 -92°; O1-C2-C13-C14 111° | 3.48